Calculated conformers (gas phase, atoms numbered as in the SMILES, hydrogens last, ±0.1 kcal/mol)

C#CC[C@@H]1C=C[C@H](Cl)C=C1

| conformer | shape | ΔE (kcal/mol) |
| --- | --- | --- |
| 1 | C2-C3-C4-C5 -62° | 0.00 |
| 2 | C2-C3-C4-C5 63° | 0.81 |

C#CC[C@@H]1C=C[C@@H](Cl)C=C1

| conformer | shape | ΔE (kcal/mol) |
| --- | --- | --- |
| 1 | C2-C3-C4-C5 -174° | 0.00 |
| 2 | C2-C3-C4-C5 63° | 0.46 |

C#CC[C@@H]1C=C[C@@H](N(C)C)C=C1

| conformer | shape | ΔE (kcal/mol) |
| --- | --- | --- |
| 1 | C2-C3-C4-C5 -62°; C6-C7-N8-C9 -70° | 0.00 |
| 2 | C2-C3-C4-C5 -173°; C6-C7-N8-C9 -69° | 0.03 |
| 3 | C2-C3-C4-C5 63°; C6-C7-N8-C9 57° | 0.64 |
| 4 | C2-C3-C4-C5 -174°; C6-C7-N8-C9 -59° | 3.08 |
| 5 | C2-C3-C4-C5 62°; C6-C7-N8-C9 -58° | 3.82 |

C#CC[C@@H]1C=C[C@H](O)C=C1

| conformer | shape | ΔE (kcal/mol) |
| --- | --- | --- |
| 1 | C2-C3-C4-C5 62°; C6-C7-O8-H18 -62° | 0.00 |
| 2 | C2-C3-C4-C5 -61°; C6-C7-O8-H18 -62° | 0.63 |

C#CC[C@@H]1C=C[C@@H](O)C=C1

| conformer | shape | ΔE (kcal/mol) |
| --- | --- | --- |
| 1 | C2-C3-C4-C5 -173°; C6-C7-O8-H18 64° | 0.00 |
| 2 | C2-C3-C4-C5 63°; C6-C7-O8-H18 63° | 0.52 |

C#CC[C@@H]1C=C[C@H](OC(F)(F)F)C=C1

| conformer | shape | ΔE (kcal/mol) |
| --- | --- | --- |
| 1 | C2-C3-C4-C5 -62°; C6-C7-O8-C9 115°; C7-O8-C9-F10 60° | 0.00 |
| 2 | C2-C3-C4-C5 63°; C6-C7-O8-C9 122°; C7-O8-C9-F10 59° | 0.78 |
| 3 | C2-C3-C4-C5 -62°; C6-C7-O8-C9 -47°; C7-O8-C9-F10 76° | 1.71 |
| 4 | C2-C3-C4-C5 -173°; C6-C7-O8-C9 -48°; C7-O8-C9-F10 75° | 1.72 |
| 5 | C2-C3-C4-C5 63°; C6-C7-O8-C9 -64°; C7-O8-C9-F10 -180° | 2.69 |